Geometry and vibrations, calculated (gas phase, Å, at the energy minimum)

COC/C=C\C(C)=O, C6H10O2:

Harmonic vibrations (cm^-1): 32, 101, 121, 122, 135, 240, 253, 315, 335, 451, 493, 586, 700, 711, 852, 977, 980, 1010, 1046, 1048, 1062, 1172, 1189, 1214, 1219, 1250, 1254, 1374, 1394, 1450, 1474, 1478, 1484, 1489, 1500, 1518, 1672, 1746, 2994, 2999, 3026, 3043, 3053, 3112, 3143, 3166, 3167, 3185
Zero-point energy: 4.112 eV
Entropy at 298.15 K (vibrations below 60 cm^-1 counted as 60): 399.3 J/(mol K)
Rotational constants (GHz): 6.204, 0.883, 0.785

18
C6H10O2
H -2.575 -2.487 -1.806
H -0.048 0.493 2.105
H -3.426 -1.777 -0.411
O 1.725 1.547 0.908
C -1.145 -0.681 0.765
H 1.393 -0.041 -0.383
H 3.361 2.720 0.742
H -1.807 -1.033 1.545
H -2.272 -3.073 -0.152
H 0.356 1.349 -0.636
C -1.378 -1.187 -0.605
C -2.484 -2.197 -0.765
C -0.160 0.172 1.076
H 2.280 2.773 -0.668
O -0.709 -0.813 -1.551
H 3.320 1.358 -0.400
C 2.720 2.126 0.097
C 0.847 0.751 0.140

COCCC(=O)/C=C/C(N)=O, C7H11NO3:

Harmonic vibrations (cm^-1): 28, 51, 66, 90, 114, 130, 154, 158, 172, 235, 247, 286, 325, 449, 517, 524, 581, 607, 712, 717, 809, 893, 893, 944, 1004, 1005, 1065, 1077, 1096, 1124, 1175, 1185, 1226, 1234, 1250, 1310, 1312, 1359, 1391, 1437, 1465, 1486, 1500, 1514, 1530, 1630, 1691, 1746, 1768, 2995, 3003, 3036, 3038, 3053, 3079, 3142, 3173, 3186, 3612, 3753
Zero-point energy: 4.857 eV
Entropy at 298.15 K (vibrations below 60 cm^-1 counted as 60): 477.0 J/(mol K)
Rotational constants (GHz): 4.393, 0.324, 0.304

22
C7H11NO3
C -2.119 -1.323 3.877
H -2.329 -2.270 4.365
H 0.981 -0.983 -1.623
H 2.038 2.726 -3.872
H -1.520 -0.697 4.546
H 0.962 2.053 -1.928
H -0.974 -1.491 0.123
C 1.174 1.022 -2.186
H -0.484 0.235 2.603
O 2.182 -0.429 -3.784
C 1.908 0.706 -3.443
C -1.103 -0.424 1.986
N 2.242 1.796 -4.182
C -0.362 -0.821 0.733
O -0.208 1.504 0.218
C 0.042 0.360 -0.107
C 0.772 0.048 -1.368
H 0.536 -1.390 0.987
H -3.062 -0.808 3.669
O -1.421 -1.606 2.687
H 2.758 1.660 -5.032
H -2.013 0.130 1.733

COCCC(=O)/C=C\C(N)=O, C7H11NO3:

Harmonic vibrations (cm^-1): 23, 31, 57, 80, 102, 171, 222, 244, 259, 273, 323, 376, 441, 483, 526, 543, 612, 675, 725, 783, 798, 843, 868, 944, 973, 1025, 1039, 1083, 1150, 1156, 1171, 1190, 1222, 1249, 1258, 1280, 1361, 1395, 1413, 1446, 1480, 1482, 1501, 1513, 1531, 1635, 1662, 1729, 1747, 2994, 3003, 3035, 3062, 3073, 3133, 3148, 3169, 3190, 3499, 3696
Zero-point energy: 4.903 eV
Entropy at 298.15 K (vibrations below 60 cm^-1 counted as 60): 458.9 J/(mol K)
Rotational constants (GHz): 2.545, 0.475, 0.444

22
C7H11NO3
H 0.883 -3.187 -0.343
O 1.205 1.424 1.196
H 1.820 3.070 2.293
O -0.970 -4.316 -1.503
H 1.377 1.076 -1.387
H 0.301 2.318 2.832
H -3.092 -3.035 -1.401
H 0.994 3.103 0.011
H -0.175 1.851 -1.777
C 0.103 -2.470 -0.562
C 0.417 -1.171 -0.431
C -1.113 -3.180 -1.075
C -0.393 0.041 -0.701
H 1.427 -0.942 -0.113
H -0.521 2.391 0.606
N -2.303 -2.554 -1.010
O -1.610 0.087 -0.636
C 1.295 2.119 2.420
H 1.851 1.492 3.110
C 0.483 2.160 0.233
H -2.359 -1.581 -0.746
C 0.379 1.305 -1.016

COCCC(=O)/C=C\C=O, C7H10O3:

Harmonic vibrations (cm^-1): 29, 39, 79, 98, 106, 167, 216, 234, 272, 289, 349, 397, 479, 546, 620, 732, 808, 826, 874, 966, 1017, 1022, 1036, 1080, 1098, 1155, 1170, 1190, 1217, 1231, 1258, 1281, 1359, 1387, 1414, 1441, 1478, 1482, 1501, 1513, 1532, 1657, 1734, 1745, 2994, 3003, 3035, 3044, 3062, 3070, 3131, 3147, 3172, 3190
Zero-point energy: 4.400 eV
Entropy at 298.15 K (vibrations below 60 cm^-1 counted as 60): 441.9 J/(mol K)
Rotational constants (GHz): 3.056, 0.569, 0.524

20
C7H10O3
H -0.505 -2.570 1.301
C -0.074 -1.767 0.693
H 2.230 -0.750 2.754
H 0.592 -2.217 -0.051
O 0.642 -0.866 1.508
C 1.726 -1.500 2.153
O -0.349 3.757 -3.057
C -0.373 2.574 -1.034
H 1.377 -2.309 2.801
H 2.429 -1.910 1.423
H -1.831 -0.540 0.731
H -0.379 1.478 0.757
H -0.708 1.775 -3.068
C -0.486 2.687 -2.503
O -0.142 -0.217 -2.009
C -0.420 1.436 -0.324
C -1.170 -0.987 -0.010
H -0.273 3.523 -0.521
H -1.740 -1.665 -0.644
C -0.547 0.069 -0.900

COCCC(=O)/C=C\CCO, C8H14O3:

Harmonic vibrations (cm^-1): 28, 44, 73, 114, 128, 145, 154, 218, 243, 248, 335, 393, 402, 455, 476, 512, 540, 646, 694, 779, 819, 864, 871, 929, 968, 992, 1009, 1016, 1045, 1110, 1121, 1128, 1188, 1197, 1210, 1226, 1259, 1273, 1275, 1300, 1356, 1364, 1386, 1409, 1447, 1467, 1474, 1481, 1494, 1502, 1506, 1525, 1530, 1673, 1732, 3002, 3004, 3007, 3050, 3053, 3062, 3074, 3100, 3109, 3128, 3144, 3147, 3171, 3711
Zero-point energy: 5.860 eV
Entropy at 298.15 K (vibrations below 60 cm^-1 counted as 60): 461.3 J/(mol K)
Rotational constants (GHz): 1.970, 0.579, 0.571

25
C8H14O3
O 0.829 -0.493 1.102
H 1.436 0.876 -1.794
H 1.111 -2.513 -0.302
C -1.668 -2.683 -0.095
H -0.297 -2.771 -2.305
H -0.891 1.204 1.151
H -0.953 -2.615 0.728
C -0.499 2.163 0.815
H 1.824 -1.600 -1.639
O 1.447 2.038 2.298
H 1.259 1.112 2.096
C 0.970 -1.660 -0.961
C -0.302 -1.799 -1.799
H 0.397 2.867 -1.065
O -1.479 -1.648 -1.039
H -0.352 2.922 2.811
H -1.579 -3.665 -0.570
C 0.308 1.993 -0.430
C 0.310 2.794 1.949
H -0.341 -1.017 -2.555
H -2.673 -2.569 0.299
H -1.347 2.818 0.605
H 0.662 3.784 1.653
C 0.923 0.875 -0.840
C 0.905 -0.413 -0.114

COCCC(=O)/C=C\CCl, C7H11ClO2:

Harmonic vibrations (cm^-1): 11, 46, 65, 86, 98, 127, 173, 230, 236, 260, 325, 366, 442, 527, 567, 689, 722, 801, 828, 894, 928, 1002, 1012, 1054, 1068, 1082, 1130, 1176, 1184, 1190, 1226, 1240, 1253, 1280, 1311, 1345, 1430, 1448, 1467, 1482, 1486, 1500, 1515, 1530, 1672, 1742, 2996, 3004, 3038, 3040, 3054, 3082, 3096, 3143, 3162, 3180, 3188
Zero-point energy: 4.664 eV
Entropy at 298.15 K (vibrations below 60 cm^-1 counted as 60): 460.0 J/(mol K)
Rotational constants (GHz): 3.938, 0.319, 0.309

21
C7H11ClO2
Cl 0.078 -3.551 -3.797
C 0.186 -0.731 -0.118
H -1.157 1.669 0.125
H 1.306 0.327 1.346
C -0.944 3.496 1.944
H -1.548 3.045 2.737
O 0.060 2.611 1.504
H 2.260 -1.424 -0.249
C 1.260 -1.627 -0.609
H -1.098 0.911 1.715
H 1.266 1.098 -0.218
C 1.081 -2.627 -1.482
O -0.995 -1.014 -0.209
H 1.943 -3.211 -1.781
C -0.495 1.433 0.965
H -0.451 4.383 2.330
C 0.648 0.561 0.506
H -1.606 3.780 1.121
C -0.211 -3.027 -2.110
H -0.650 -3.877 -1.592
H -0.933 -2.222 -2.127